Computed conformers of NS(=O)(=O)[C@H]1C[C@H](C(=O)c2cnco2)CS1 (gas phase, atoms numbered as in the SMILES, hydrogens last, ±0.1 kcal/mol)

| conformer | shape | energy above the lowest (kcal/mol) |
| --- | --- | --- |
| 1 | H17-N1-S2-O3 117°; N1-S2-C5-C6 -171°; C6-C7-C8-O9 -91°; C7-C8-C10-C11 3° | 0.00 |
| 2 | H17-N1-S2-O3 -52°; N1-S2-C5-C6 -167°; C6-C7-C8-O9 -90°; C7-C8-C10-C11 3° | 0.17 |
| 3 | H17-N1-S2-O3 -144°; N1-S2-C5-C6 -173°; C6-C7-C8-O9 -102°; C7-C8-C10-C11 -178° | 0.22 |
| 4 | H17-N1-S2-O3 174°; N1-S2-C5-C6 -170°; C6-C7-C8-O9 -15°; C7-C8-C10-C11 179° | 0.71 |
| 5 | H17-N1-S2-O3 -136°; N1-S2-C5-C6 71°; C6-C7-C8-O9 -91°; C7-C8-C10-C11 4° | 1.34 |